Calculated vibrations (gas phase, harmonic):

COC(C[Si](C)(C)C)(OC)N(C)C, C9H23NO2Si

Frequencies (harmonic, cm-1): 40, 70, 83, 107, 130, 155, 157, 164, 167, 172, 176, 185, 193, 196, 213, 217, 217, 235, 254, 285, 304, 362, 386, 400, 411, 490, 565, 618, 648, 675, 679, 699, 700, 711, 758, 778, 808, 856, 864, 884, 944, 965, 1035, 1078, 1089, 1117, 1127, 1170, 1182, 1185, 1188, 1224, 1225, 1244, 1247, 1281, 1285, 1291, 1309, 1344, 1442, 1455, 1456, 1458, 1462, 1466, 1467, 1471, 1477, 1479, 1483, 1494, 1498, 1505, 1511, 1517, 1522, 1528, 1532, 2985, 2990, 3021, 3025, 3026, 3028, 3029, 3055, 3074, 3078, 3093, 3098, 3099, 3101, 3102, 3105, 3107, 3122, 3128, 3133, 3140, 3144, 3168
Zero-point energy: 829.1 kJ/mol
Entropy at 298.15 K (vibrations below 60 cm^-1 counted as 60): 569.7 J/(mol K)
Rotational constants (GHz): 0.992, 0.526, 0.457

COC(C[Si](C)(C)C)(OC)c1ccncc1, C12H21NO2Si

Frequencies (harmonic, cm-1): 36, 55, 67, 91, 101, 118, 127, 148, 160, 162, 169, 178, 184, 196, 207, 216, 226, 246, 281, 322, 332, 370, 380, 387, 457, 507, 611, 628, 639, 676, 678, 686, 701, 705, 711, 755, 770, 780, 813, 844, 862, 866, 883, 899, 962, 985, 994, 1007, 1008, 1086, 1091, 1104, 1114, 1153, 1181, 1187, 1188, 1224, 1235, 1240, 1243, 1266, 1288, 1290, 1297, 1329, 1353, 1438, 1450, 1456, 1458, 1460, 1467, 1471, 1472, 1476, 1479, 1498, 1506, 1517, 1528, 1528, 1609, 1646, 3024, 3026, 3029, 3029, 3030, 3037, 3080, 3097, 3100, 3103, 3106, 3107, 3109, 3118, 3124, 3143, 3148, 3171, 3173, 3198, 3224
Zero-point energy: 817.6 kJ/mol
Entropy at 298.15 K (vibrations below 60 cm^-1 counted as 60): 589.7 J/(mol K)
Rotational constants (GHz): 0.575, 0.438, 0.322

COC(Cc1ccc(C#N)cc1)(OC)S(C)(=O)=O, C12H15NO4S

Frequencies (harmonic, cm-1): 33, 45, 60, 79, 98, 116, 124, 143, 160, 178, 186, 191, 205, 230, 257, 258, 282, 311, 336, 350, 379, 404, 411, 439, 482, 518, 545, 548, 558, 612, 627, 656, 723, 758, 768, 840, 851, 859, 867, 967, 971, 979, 994, 1018, 1043, 1043, 1067, 1130, 1149, 1173, 1182, 1186, 1201, 1206, 1220, 1226, 1238, 1256, 1274, 1321, 1343, 1349, 1352, 1372, 1446, 1452, 1458, 1473, 1484, 1494, 1499, 1508, 1516, 1528, 1548, 1611, 1660, 2280, 3049, 3059, 3060, 3064, 3129, 3138, 3147, 3164, 3165, 3168, 3191, 3198, 3200, 3212, 3215
Zero-point energy: 681.1 kJ/mol
Entropy at 298.15 K (vibrations below 60 cm^-1 counted as 60): 579.7 J/(mol K)
Rotational constants (GHz): 0.806, 0.229, 0.220

COC(Cc1ccc(C)cc1)(OC)OC(C)=O, C13H18O4

Frequencies (harmonic, cm-1): 23, 28, 41, 63, 76, 82, 92, 100, 121, 134, 159, 184, 203, 208, 263, 313, 319, 354, 359, 379, 413, 416, 456, 488, 538, 574, 600, 639, 654, 696, 722, 780, 788, 836, 857, 860, 885, 953, 968, 989, 1007, 1029, 1042, 1062, 1064, 1068, 1070, 1096, 1133, 1136, 1185, 1187, 1200, 1206, 1226, 1230, 1244, 1256, 1271, 1291, 1329, 1350, 1371, 1407, 1417, 1446, 1470, 1479, 1480, 1482, 1487, 1497, 1498, 1502, 1509, 1520, 1527, 1557, 1623, 1666, 1814, 3032, 3037, 3051, 3063, 3072, 3103, 3103, 3125, 3128, 3139, 3146, 3152, 3158, 3168, 3169, 3180, 3190, 3199
Zero-point energy: 767.2 kJ/mol
Entropy at 298.15 K (vibrations below 60 cm^-1 counted as 60): 583.1 J/(mol K)
Rotational constants (GHz): 0.762, 0.317, 0.279